Distorted molecules, calculated positions (Å) and forces (kJ/mol/Å, ±0.9). Atoms in the order of the SMILES, hydrogens last

CO[C@@](O)(Cc1ccccc1)c1ccco1:

Energy above the relaxed shape: 36.7 kJ/mol

C1: at (-1.082, -1.136, 2.250); force (-0.2, -2.3, 1.0)
O2: at (-0.919, -0.197, 1.199); force (0.5, 1.8, -1.3)
C3: at (0.355, -0.206, 0.604); force (0.0, 2.2, -0.3)
O4: at (0.643, -1.444, 0.012); force (0.8, 0.6, 1.8)
C5: at (0.335, 0.930, -0.431); force (-2.7, -3.3, 3.5)
C6: at (-0.603, 0.642, -1.569); force (-0.6, -0.6, -4.1)
C7: at (-0.122, 0.066, -2.746); force (45.8, -5.5, 4.1)
C8: at (-0.985, -0.252, -3.792); force (231.2, -9.7, 59.8)
C9: at (-2.277, 0.032, -3.592); force (-413.3, -145.5, -486.4)
C10: at (-2.834, 0.587, -2.504); force (5.2, 89.9, 211.9)
C11: at (-1.972, 0.898, -1.461); force (-10.0, 18.5, 40.5)
C12: at (1.442, 0.008, 1.612); force (1.7, -0.8, 0.5)
C13: at (2.550, -0.697, 1.946); force (-2.5, 1.5, -1.4)
C14: at (3.192, 0.048, 2.989); force (2.4, -1.0, 1.3)
C15: at (2.422, 1.141, 3.199); force (-1.9, 1.2, 0.9)
O16: at (1.345, 1.137, 2.367); force (0.5, -0.6, -0.9)
H17: at (-0.829, -2.143, 1.920); force (0.0, 0.0, 0.2)
H18: at (-0.465, -0.874, 3.111); force (-0.4, 0.1, 0.2)
H19: at (-2.130, -1.096, 2.531); force (0.8, 0.3, -0.1)
H20: at (0.066, -1.526, -0.755); force (-0.7, -0.3, -1.2)
H21: at (0.052, 1.842, 0.091); force (-0.3, 0.7, 0.3)
H22: at (1.350, 1.048, -0.804); force (3.0, 0.6, -1.4)
H23: at (0.940, -0.127, -2.845); force (1.9, 1.6, 4.8)
H24: at (-0.593, -0.696, -4.697); force (-20.9, 3.3, 0.5)
H25: at (-3.017, -0.237, -4.482); force (149.8, 54.8, 180.2)
H26: at (-3.891, 0.792, -2.407); force (5.4, -8.0, -17.6)
H27: at (-2.356, 1.334, -0.550); force (4.6, 1.2, 4.3)
H28: at (2.858, -1.625, 1.501); force (0.3, 0.1, 0.3)
H29: at (4.101, -0.200, 3.507); force (-0.4, 0.2, 0.1)
H30: at (2.492, 1.978, 3.870); force (-0.1, -1.2, -1.1)

C=CC=C=CCNC(C)=O:

Energy above the relaxed shape: 38.0 kJ/mol

C1: at (3.073, 2.949, -2.029); force (-49.7, -111.2, 7.2)
C2: at (2.319, 2.008, -1.413); force (59.9, 32.3, -49.6)
C3: at (1.739, 2.196, -0.101); force (-160.4, -254.2, -0.3)
C4: at (0.962, 1.236, 0.456); force (93.6, 177.3, -57.2)
C5: at (0.179, 0.373, 1.046); force (263.7, -75.8, 52.8)
C6: at (-1.245, 0.280, 0.881); force (-177.9, -80.0, -180.0)
N7: at (-1.676, -1.005, 0.257); force (29.4, 58.8, 244.6)
C8: at (-1.734, -2.125, 1.060); force (-26.4, 25.8, -142.9)
C9: at (-2.053, -3.381, 0.238); force (10.5, -144.4, 252.1)
O10: at (-1.558, -2.092, 2.263); force (-11.8, -16.3, -36.4)
H11: at (3.505, 2.711, -2.999); force (-4.3, 36.6, 23.8)
H12: at (3.248, 3.894, -1.545); force (15.3, 18.2, -10.7)
H13: at (2.140, 1.041, -1.887); force (8.6, 26.8, 5.9)
H14: at (1.850, 3.125, 0.371); force (24.5, 104.8, 74.8)
H15: at (0.680, -0.403, 1.661); force (-47.7, 49.3, -23.3)
H16: at (-1.623, 1.081, 0.254); force (-1.7, 11.4, -4.5)
H17: at (-1.742, 0.320, 1.810); force (-52.0, 4.0, 106.7)
H18: at (-1.624, -1.120, -0.715); force (8.8, -7.2, -109.5)
H19: at (-1.208, -4.084, 0.466); force (-67.0, 49.8, -45.3)
H20: at (-2.956, -3.888, 0.707); force (92.7, 70.8, -72.0)
H21: at (-2.171, -3.257, -0.820); force (-7.8, 23.4, -36.4)

COc1ccc(C/C=C/c2ccc(F)cc2)cc1:

Energy above the relaxed shape: 551.6 kJ/mol

C1: at (4.612, 2.012, -2.184); force (-347.2, -583.4, 856.2)
O2: at (3.371, 2.608, -1.831); force (-18.9, 97.3, -156.0)
C3: at (2.550, 2.128, -0.867); force (352.3, -208.3, 21.4)
C4: at (1.416, 2.742, -0.621); force (-491.1, 250.7, 155.0)
C5: at (0.523, 2.257, 0.461); force (360.4, 97.3, -245.9)
C6: at (0.909, 1.257, 1.303); force (431.3, 40.1, -371.6)
C7: at (0.075, 0.884, 2.321); force (-116.3, -499.7, 457.8)
C8: at (-0.952, -0.125, 1.775); force (-202.7, 2.2, 831.7)
C9: at (-1.289, -0.537, 0.636); force (261.5, -87.3, -604.4)
C10: at (-2.230, -1.609, 0.203); force (130.3, 272.1, -59.3)
C11: at (-2.562, -1.488, -1.152); force (-405.8, -553.2, 273.9)
C12: at (-3.597, -2.467, -1.545); force (507.7, 698.3, -785.9)
C13: at (-4.147, -3.310, -0.751); force (-421.7, -287.4, -427.3)
F14: at (-5.086, -4.106, -1.399); force (44.0, 5.0, 134.2)
C15: at (-3.888, -3.315, 0.492); force (347.0, 99.3, 659.8)
C16: at (-2.837, -2.507, 1.046); force (-142.5, -23.7, -154.7)
C17: at (2.157, 0.537, 0.997); force (-270.8, 762.9, -484.1)
C18: at (2.981, 1.054, -0.034); force (-204.4, -34.7, 70.9)
H19: at (5.002, 2.397, -2.944); force (280.5, 346.7, -592.0)
H20: at (5.207, 2.062, -1.236); force (33.0, 24.0, -108.0)
H21: at (4.493, 0.860, -2.306); force (3.1, 174.8, -27.5)
H22: at (1.111, 3.743, -1.114); force (62.6, -198.3, 51.3)
H23: at (-0.296, 2.866, 0.631); force (-164.5, 73.1, 47.2)
H24: at (0.743, 0.194, 3.144); force (-177.8, 179.3, -181.8)
H25: at (-0.391, 1.660, 2.917); force (-16.4, 16.1, -14.2)
H26: at (-1.661, -0.639, 2.682); force (186.0, 150.9, -195.9)
H27: at (-0.479, -0.130, -0.187); force (-237.0, -94.2, 125.2)
H28: at (-2.070, -0.919, -1.820); force (128.0, 191.3, -193.2)
H29: at (-3.739, -2.342, -2.775); force (-31.6, -100.3, 341.5)
H30: at (-4.305, -3.896, 1.215); force (-154.5, -187.8, 134.0)
H31: at (-2.572, -2.500, 2.082); force (-16.7, -31.3, 37.0)
H32: at (2.453, -0.179, 1.535); force (212.7, -532.9, 407.2)
H33: at (3.923, 0.629, -0.236); force (79.6, -58.7, -2.7)

CC(=O)N[C@@H]1N[C@@H]1CO:

Energy above the relaxed shape: 776.2 kJ/mol

C1: at (0.777, -0.573, -2.575); force (1007.0, 1093.6, 95.3)
C2: at (0.564, 0.168, -1.300); force (-1344.4, 284.0, -860.4)
O3: at (-0.591, 0.879, -1.310); force (278.6, -204.7, -35.9)
N4: at (1.239, 0.382, -0.344); force (735.2, -225.2, 1050.7)
C5: at (0.687, 0.904, 1.031); force (-270.1, -1165.0, -203.9)
N6: at (0.757, -0.096, 2.095); force (214.3, 507.1, 292.5)
C7: at (-0.616, 0.423, 1.787); force (551.1, -621.5, -705.9)
C8: at (-1.369, -0.751, 1.156); force (22.6, 26.8, -387.9)
O9: at (-2.484, -0.426, 0.265); force (-12.1, -25.0, 216.3)
H10: at (1.007, 0.379, -3.614); force (-146.2, -293.9, 312.3)
H11: at (0.487, -1.409, -2.845); force (-328.8, -737.2, -212.2)
H12: at (2.044, -0.606, -2.365); force (-260.9, -97.0, -118.4)
H13: at (1.913, -0.435, -0.136); force (-73.0, 187.8, -20.6)
H14: at (0.684, 1.798, 0.943); force (122.8, 1086.4, 41.9)
H15: at (1.245, 0.656, 2.824); force (-150.5, -296.7, -111.2)
H16: at (-1.245, 0.893, 2.304); force (-369.6, 466.4, 447.5)
H17: at (-1.867, -1.280, 1.907); force (-9.5, -136.0, 112.7)
H18: at (-0.730, -1.348, 0.392); force (-30.6, 45.6, 218.3)
H19: at (-2.150, 0.253, -0.286); force (64.1, 104.1, -130.9)

C[S@@](=O)CC[C@H](Cl)CCO:

Energy above the relaxed shape: 197.1 kJ/mol

C1: at (1.053, 1.927, 2.182); force (70.7, -273.7, -269.3)
S2: at (-0.650, 1.434, 1.754); force (54.1, 211.5, -199.2)
O3: at (-0.720, 1.815, 0.248); force (-12.7, -82.1, 205.8)
C4: at (-0.455, -0.340, 1.925); force (-658.9, 227.0, -1089.3)
C5: at (0.138, -0.867, 0.632); force (-15.6, -193.6, 15.6)
C6: at (-0.861, -1.176, -0.488); force (10.8, 60.7, -48.0)
Cl7: at (-1.882, -2.641, -0.086); force (52.9, 58.1, -4.4)
C8: at (-0.203, -1.330, -1.879); force (-105.8, -205.5, 94.5)
C9: at (0.422, -0.041, -2.387); force (127.2, -166.4, 392.9)
O10: at (-0.439, 0.964, -2.446); force (-220.2, 261.4, -45.5)
H11: at (1.176, 2.952, 1.940); force (-7.9, 88.4, 29.1)
H12: at (1.773, 1.331, 1.401); force (-159.5, 123.7, 197.0)
H13: at (1.196, 1.600, 3.187); force (52.4, 20.1, 71.8)
H14: at (-1.491, -0.657, 1.993); force (-5.5, -38.1, 24.7)
H15: at (-0.013, -0.474, 2.682); force (609.3, -210.5, 1002.1)
H16: at (0.548, -1.866, 0.850); force (51.4, 44.2, 3.0)
H17: at (0.897, -0.193, 0.263); force (24.7, -6.2, -15.0)
H18: at (-1.549, -0.356, -0.591); force (-53.2, 15.0, 16.6)
H19: at (0.478, -2.220, -1.806); force (-7.9, 92.9, -26.4)
H20: at (-1.030, -1.678, -2.554); force (69.9, 53.4, 34.7)
H21: at (0.727, -0.294, -3.311); force (150.9, -34.9, -319.4)
H22: at (1.281, 0.225, -1.712); force (-23.0, -34.1, -79.3)
H23: at (-0.528, 1.399, -1.590); force (-4.1, -11.0, 8.2)

O=C1NC(=O)[C@@H]([N+](=O)[O-])[C@@H]1S:

Energy above the relaxed shape: 22.5 kJ/mol

O1: at (-0.903, -1.012, 2.290); force (-74.4, -52.8, 34.2)
C2: at (-0.419, -0.422, 1.372); force (71.2, 18.8, 32.9)
N3: at (0.687, 0.386, 1.496); force (-22.0, 67.7, -312.8)
C4: at (1.109, 0.956, 0.248); force (21.6, -98.5, 209.6)
O5: at (2.037, 1.687, 0.111); force (18.3, 39.1, -24.8)
C6: at (0.229, 0.362, -0.824); force (-179.4, 178.6, -74.6)
N7: at (1.016, -0.524, -1.684); force (57.3, -102.4, 104.5)
O8: at (1.450, -1.531, -1.103); force (-14.8, 50.3, -65.0)
O9: at (1.192, -0.207, -2.830); force (15.9, 0.1, -65.9)
C10: at (-0.866, -0.401, -0.069); force (-39.8, -64.2, -83.1)
S11: at (-2.472, 0.489, -0.193); force (26.9, -43.4, 43.5)
H12: at (1.132, 0.589, 2.347); force (51.7, 21.3, 107.0)
H13: at (-0.172, 1.202, -1.486); force (53.7, -114.1, 81.6)
H14: at (-0.975, -1.433, -0.476); force (7.5, 73.5, 46.9)
H15: at (-2.991, -0.185, 0.864); force (6.4, 25.7, -33.9)

CC(=O)NC[C@@H](O)[C@H](O)[S@](C)=O:

Energy above the relaxed shape: 54.7 kJ/mol

C1: at (-0.739, 2.322, -2.243); force (-205.5, 41.8, -108.0)
C2: at (-0.677, 2.121, -0.771); force (-269.6, 241.6, -43.3)
O3: at (-1.580, 2.590, -0.031); force (105.7, -90.6, -52.5)
N4: at (0.381, 1.521, -0.355); force (227.2, -149.6, 413.4)
C5: at (0.617, 1.274, 1.144); force (-213.3, 39.1, -124.3)
C6: at (-0.211, 0.083, 1.683); force (12.5, 92.6, 137.1)
O7: at (-1.584, 0.235, 1.462); force (-32.4, -54.7, -5.2)
C8: at (0.178, -1.308, 1.231); force (285.2, 128.1, -71.3)
O9: at (1.560, -1.581, 1.566); force (-100.1, 20.9, -69.5)
S10: at (0.062, -1.450, -0.617); force (76.4, 9.7, -4.9)
C11: at (0.043, -3.228, -0.610); force (130.9, -56.8, -76.8)
O12: at (1.471, -1.052, -1.075); force (-100.5, -26.5, 49.4)
H13: at (-1.608, 1.696, -2.619); force (109.3, 62.2, 24.1)
H14: at (0.167, 2.088, -2.765); force (36.4, -32.3, -20.4)
H15: at (-1.015, 3.380, -2.485); force (22.8, -87.3, 42.2)
H16: at (1.015, 1.010, -0.926); force (26.1, -17.3, -81.1)
H17: at (0.275, 2.187, 1.689); force (32.6, -69.0, -52.7)
H18: at (1.648, 1.104, 1.299); force (103.1, -9.2, 5.4)
H19: at (-0.031, 0.097, 2.803); force (2.5, -9.2, -97.0)
H20: at (-1.792, 1.093, 1.073); force (15.3, 38.7, -12.1)
H21: at (-0.420, -2.035, 1.684); force (-104.8, -102.4, 55.1)
H22: at (2.078, -1.346, 0.759); force (-35.7, -10.2, 36.2)
H23: at (0.206, -3.565, -1.652); force (-19.8, 24.3, 49.2)
H24: at (-0.900, -3.586, -0.253); force (-54.8, -12.8, 24.0)
H25: at (0.888, -3.606, -0.004); force (-49.5, 28.7, -17.0)